## Calculated geometry (gas phase, Å, at the energy minimum)

### ClCCCCCCl, C5H10Cl2

Rotational constants (GHz): 6.249, 0.449, 0.431

17
ClCCCCCCl C5H10Cl2
H 0.9053 0.8643 -1.5118
C 0.1239 -0.0532 0.2744
H 1.8591 2.8888 -0.4104
Cl -2.7360 -2.9257 -0.3882
H -1.7544 -1.7541 1.3844
H 0.9858 -0.7062 0.4222
H -1.8673 -0.1816 -0.5525
C 1.6202 1.9943 0.1564
Cl 3.1544 1.0857 0.3216
H -0.3122 1.8221 -0.6826
C -0.9960 -0.8240 -0.4133
H -0.2051 0.2640 1.2684
C -1.3994 -2.0356 0.3966
H -0.5778 -2.7387 0.5025
C 0.5508 1.1684 -0.5254
H 1.3232 2.2773 1.1631
H -0.6744 -1.1459 -1.4053

### C=COC(=O)C[SiH3], C4H8O2Si

Rotational constants (GHz): 4.235, 1.133, 0.984

15
C=COC(=O)C[SiH3] C4H8O2Si
C 0.8841 0.3096 0.0547
H 1.4806 -2.0642 -0.2360
Si -1.0286 2.0572 -1.0125
H -1.5894 3.3846 -0.7027
H 0.2505 -4.0167 0.6742
O 0.1285 -0.7038 0.5667
O 1.9052 0.1380 -0.5534
C 0.5774 -1.9916 0.3486
H 1.0065 2.3928 0.3282
H -0.2755 1.6049 1.2811
H -0.9996 -2.8636 1.4292
H -2.1059 1.0526 -1.0199
H -0.3672 2.0888 -2.3280
C 0.2355 1.6251 0.3198
C -0.1018 -3.0136 0.8499